Relaxed molecules: calculated positions (Å); atoms in the order of the SMILES, hydrogens last

N1: at (-1.569, 1.083, 0.351)
C2: at (-0.882, 0.100, 1.204)
C3: at (0.563, -0.067, 0.777)
O4: at (1.285, 1.028, 1.317)
C5: at (0.807, -0.089, -0.737)
O6: at (2.172, -0.346, -0.953)
C7: at (-0.036, -1.117, -1.476)
O8: at (0.468, -2.106, -1.943)
O9: at (-1.329, -0.844, -1.581)
H10: at (-2.503, 1.253, 0.697)
H11: at (-1.076, 1.967, 0.395)
H12: at (-1.401, -0.852, 1.098)
H13: at (-0.880, 0.373, 2.260)
H14: at (0.944, -1.008, 1.185)
H15: at (2.186, 0.956, 0.987)
H16: at (0.571, 0.901, -1.134)
H17: at (2.207, -1.218, -1.371)
H18: at (-1.528, -0.013, -1.079)

Bonds of each atom but hydrogen, with their lengths:
N1: C2 1.472, H10 1.010, H11 1.013
C2: N1 1.472, C3 1.516, H12 1.089, H13 1.091
C3: C2 1.516, O4 1.418, C5 1.534, H14 1.094
O4: C3 1.418, H15 0.962
C5: C3 1.534, O6 1.406, C7 1.521, H16 1.092
O6: C5 1.406, H17 0.968
C7: C5 1.521, O8 1.204, O9 1.326
O8: C7 1.204
O9: C7 1.326, H18 0.991

Double bond: C7=O8

SMILES: NC[C@H](O)[C@@H](O)C(=O)O


C1: at (-0.796, -1.395, 0.454)
N2: at (-0.538, -0.044, 0.002)
C3: at (0.710, 0.448, -0.134)
N4: at (0.759, 1.780, -0.453)
S5: at (2.084, -0.451, 0.095)
H6: at (-1.865, -1.576, 0.386)
H7: at (-0.267, -2.100, -0.180)
H8: at (-0.460, -1.543, 1.480)
H9: at (-1.294, 0.616, 0.054)
H10: at (-0.006, 2.168, -0.979)
H11: at (1.672, 2.097, -0.726)

Bonds of each atom but hydrogen, with their lengths:
C1: N2 1.448, H6 1.086, H7 1.086, H8 1.090
N2: C1 1.448, C3 1.348, H9 1.005
C3: N2 1.348, N4 1.371, S5 1.658
N4: C3 1.371, H10 1.006, H11 1.004
S5: C3 1.658

Double bond: C3=S5

SMILES: CNC(N)=S


C1: at (-2.035, -0.753, 0.737)
C2: at (-0.537, -0.493, 0.688)
C3: at (-0.186, 0.653, -0.253)
C4: at (1.307, 0.926, -0.322)
C5: at (2.094, -0.107, -1.079)
O6: at (1.610, -1.031, -1.687)
H7: at (-2.277, -1.565, 1.422)
H8: at (-2.411, -1.026, -0.250)
H9: at (-2.575, 0.136, 1.064)
H10: at (-0.172, -0.255, 1.690)
H11: at (-0.017, -1.396, 0.365)
H12: at (-0.554, 0.425, -1.254)
H13: at (-0.698, 1.559, 0.077)
H14: at (1.746, 1.009, 0.677)
H15: at (1.519, 1.884, -0.810)
H16: at (3.190, 0.035, -1.067)

Bonds of each atom but hydrogen, with their lengths:
C1: C2 1.521, H7 1.090, H8 1.091, H9 1.090
C2: C1 1.521, C3 1.524, H10 1.093, H11 1.091
C3: C2 1.524, C4 1.519, H12 1.091, H13 1.092
C4: C3 1.519, C5 1.503, H14 1.094, H15 1.096
C5: C4 1.503, O6 1.207, H16 1.105
O6: C5 1.207

Double bond: C5=O6

SMILES: CCCCC=O


C1: at (-0.984, 2.780, 0.269)
C2: at (-0.474, 1.632, 0.727)
Si3: at (-0.312, 1.306, 2.561)
C4: at (0.017, 0.598, -0.239)
O5: at (-0.426, -0.680, 0.228)
C6: at (-0.038, -1.741, -0.485)
C7: at (0.711, -1.762, -1.601)
C8: at (1.007, -3.054, -2.205)
O9: at (1.669, -3.206, -3.208)
H10: at (-1.297, 3.568, 0.941)
H11: at (-1.095, 2.971, -0.792)
H12: at (-0.610, 2.567, 3.266)
H13: at (-1.250, 0.260, 3.006)
H14: at (1.065, 0.869, 2.866)
H15: at (-0.366, 0.770, -1.248)
H16: at (1.111, 0.590, -0.276)
H17: at (-0.411, -2.661, -0.051)
H18: at (1.107, -0.879, -2.080)
H19: at (0.578, -3.927, -1.678)

Bonds of each atom but hydrogen, with their lengths:
C1: C2 1.337, H10 1.082, H11 1.084
C2: C1 1.337, Si3 1.870, C4 1.498
Si3: C2 1.870, H12 1.475, H13 1.474, H14 1.477
C4: C2 1.498, O5 1.431, H15 1.093, H16 1.095
O5: C4 1.431, C6 1.336
C6: O5 1.336, C7 1.344, H17 1.083
C7: C6 1.344, C8 1.457, H18 1.080
C8: C7 1.457, O9 1.211, H19 1.106
O9: C8 1.211

Double bonds: C1=C2, C6=C7, C8=O9

SMILES: C=C([SiH3])CO/C=C/C=O


C1: at (1.693, -3.789, 3.844)
O2: at (1.562, -2.817, 2.829)
C3: at (1.038, -3.373, 1.653)
C4: at (0.866, -2.326, 0.573)
O5: at (0.452, -2.693, -0.515)
C6: at (1.209, -0.927, 0.881)
C7: at (0.769, 0.119, 0.165)
C8: at (-0.142, 0.038, -1.044)
O9: at (0.552, -0.461, -2.168)
C10: at (-0.714, 1.393, -1.376)
C11: at (-1.520, 2.038, -0.436)
C12: at (-2.052, 3.289, -0.700)
C13: at (-1.777, 3.910, -1.921)
C14: at (-2.323, 5.206, -2.200)
N15: at (-2.766, 6.253, -2.423)
C16: at (-0.974, 3.271, -2.865)
C17: at (-0.446, 2.015, -2.591)
H18: at (0.721, -4.212, 4.109)
H19: at (2.356, -4.599, 3.526)
H20: at (2.121, -3.294, 4.710)
H21: at (1.690, -4.158, 1.254)
H22: at (0.053, -3.822, 1.828)
H23: at (1.832, -0.764, 1.749)
H24: at (1.085, 1.111, 0.468)
H25: at (-0.974, -0.632, -0.798)
H26: at (0.700, -1.394, -1.967)
H27: at (-1.736, 1.555, 0.509)
H28: at (-2.679, 3.788, 0.025)
H29: at (-0.767, 3.759, -3.806)
H30: at (0.173, 1.510, -3.316)

Bonds of each atom but hydrogen, with their lengths:
C1: O2 1.411, H18 1.093, H19 1.094, H20 1.085
O2: C1 1.411, C3 1.402
C3: O2 1.402, C4 1.514, H21 1.096, H22 1.097
C4: C3 1.514, O5 1.221, C6 1.473
O5: C4 1.221
C6: C4 1.473, C7 1.342, H23 1.081
C7: C6 1.342, C8 1.516, H24 1.084
C8: C7 1.516, O9 1.412, C10 1.508, H25 1.096
O9: C8 1.412, H26 0.966
C10: C8 1.508, C11 1.396, C17 1.391
C11: C10 1.396, C12 1.385, H27 1.083
C12: C11 1.385, C13 1.397, H28 1.081
C13: C12 1.397, C14 1.434, C16 1.394
C14: C13 1.434, N15 1.159
N15: C14 1.159
C16: C13 1.394, C17 1.390, H29 1.080
C17: C10 1.391, C16 1.390, H30 1.079

Double bonds: C4=O5, C6=C7
Triple bond: C14#N15
Aromatic bonds: C10:C11, C10:C17, C11:C12, C12:C13, C13:C16, C16:C17

SMILES: COCC(=O)/C=C\[C@H](O)c1ccc(C#N)cc1


C1: at (0.958, 1.601, 1.782)
C2: at (-0.225, 0.708, 2.016)
O3: at (-0.360, 0.018, 3.000)
C4: at (-1.354, 0.775, 1.021)
C5: at (-1.397, 0.170, -0.168)
C6: at (-0.269, -0.639, -0.661)
O7: at (0.759, -0.853, -0.075)
O8: at (-0.544, -1.135, -1.897)
C9: at (0.487, -1.891, -2.480)
Cl10: at (1.675, -0.840, -3.279)
H11: at (0.630, 2.641, 1.829)
H12: at (1.710, 1.417, 2.543)
H13: at (1.370, 1.424, 0.792)
H14: at (-2.216, 1.342, 1.354)
H15: at (-2.266, 0.240, -0.804)
H16: at (0.027, -2.505, -3.242)
H17: at (1.016, -2.469, -1.732)

Bonds of each atom but hydrogen, with their lengths:
C1: C2 1.501, H11 1.092, H12 1.086, H13 1.087
C2: C1 1.501, O3 1.209, C4 1.506
O3: C2 1.209
C4: C2 1.506, C5 1.335, H14 1.084
C5: C4 1.335, C6 1.473, H15 1.079
C6: C5 1.473, O7 1.202, O8 1.360
O7: C6 1.202
O8: C6 1.360, C9 1.405
C9: O8 1.405, Cl10 1.776, H16 1.081, H17 1.083
Cl10: C9 1.776

Double bonds: C2=O3, C4=C5, C6=O7

SMILES: CC(=O)/C=C\C(=O)OCCl